Conformers, computed (isolated molecules, atoms numbered as in the SMILES, hydrogens last, machine-learned potential, ±0.4 kJ/mol)

CS(=O)(=O)/C=C/CBr

| conformer | shape | relative energy (kJ/mol) |
| --- | --- | --- |
| 1 | C1-S2-C5-C6 -111°; C5-C6-C7-Br8 -115° | 0.0 |
| 2 | C1-S2-C5-C6 -113°; C5-C6-C7-Br8 115° | 2.6 |
| 3 | C1-S2-C5-C6 -179°; C5-C6-C7-Br8 0° | 17.0 |

CS(=O)(=O)/C=C\CBr

| conformer | shape | relative energy (kJ/mol) |
| --- | --- | --- |
| 1 | C1-S2-C5-C6 83°; C5-C6-C7-Br8 -106° | 0.0 |
| 2 | C1-S2-C5-C6 -112°; C5-C6-C7-Br8 -116° | 5.7 |
| 3 | C1-S2-C5-C6 -177°; C5-C6-C7-Br8 -124° | 10.7 |

CP(C)Cc1nc(O)ns1

| conformer | shape | relative energy (kJ/mol) |
| --- | --- | --- |
| 1 | C1-P2-C4-C5 59°; P2-C4-C5-N6 -76°; N6-C7-O8-H19 -180° | 0.0 |
| 2 | C1-P2-C4-C5 58°; P2-C4-C5-N6 -78°; N6-C7-O8-H19 0° | 2.5 |
| 3 | C1-P2-C4-C5 175°; P2-C4-C5-N6 -87°; N6-C7-O8-H19 -180° | 2.8 |
| 4 | C1-P2-C4-C5 177°; P2-C4-C5-N6 -87°; N6-C7-O8-H19 -1° | 5.5 |
| 5 | C1-P2-C4-C5 -76°; P2-C4-C5-N6 -82°; N6-C7-O8-H19 -180° | 6.5 |

C=CCOC(=N)CC1CC1

| conformer | shape | relative energy (kJ/mol) |
| --- | --- | --- |
| 1 | C1-C2-C3-O4 1°; C2-C3-O4-C5 179°; C3-O4-C5-N6 1°; O4-C5-C7-C8 -172°; C5-C7-C8-C9 -81° | 0.0 |
| 2 | C1-C2-C3-O4 128°; C2-C3-O4-C5 178°; C3-O4-C5-N6 2°; O4-C5-C7-C8 -171°; C5-C7-C8-C9 -150° | 0.4 |
| 3 | C1-C2-C3-O4 -116°; C2-C3-O4-C5 -81°; C3-O4-C5-N6 0°; O4-C5-C7-C8 172°; C5-C7-C8-C9 151° | 0.6 |
| 4 | C1-C2-C3-O4 125°; C2-C3-O4-C5 176°; C3-O4-C5-N6 0°; O4-C5-C7-C8 -67°; C5-C7-C8-C9 -152° | 4.5 |
| 5 | C1-C2-C3-O4 1°; C2-C3-O4-C5 -178°; C3-O4-C5-N6 -2°; O4-C5-C7-C8 -79°; C5-C7-C8-C9 82° | 4.9 |

CC(=O)Nc1cocc1Cl

| conformer | shape | relative energy (kJ/mol) |
| --- | --- | --- |
| 1 | C1-C2-N4-C5 178°; C2-N4-C5-C6 1° | 0.0 |
| 2 | C1-C2-N4-C5 -1°; C2-N4-C5-C6 1° | 18.0 |

CC(=O)Oc1cccnc1C(F)F

| conformer | shape | relative energy (kJ/mol) |
| --- | --- | --- |
| 1 | C1-C2-O4-C5 -173°; C2-O4-C5-C6 -79°; N9-C10-C11-F12 128° | 0.0 |
| 2 | C1-C2-O4-C5 -175°; C2-O4-C5-C6 -80°; N9-C10-C11-F12 -114° | 0.1 |
| 3 | C1-C2-O4-C5 -173°; C2-O4-C5-C6 -70°; N9-C10-C11-F12 -1° | 9.6 |
| 4 | C1-C2-O4-C5 -3°; C2-O4-C5-C6 -86°; N9-C10-C11-F12 -119° | 21.9 |